## Bond dissociation enthalpies, calculated (gas phase, 298.15 K, machine-learned potential, ±0.4 kcal/mol)

### CSCC(C)(C)N

bond: radicals formed | bond dissociation enthalpy (kcal/mol)
C-S: [CH3] (methyl radical) + CC(C)(N)C[S] | 72.6
C-S: C[S] + [CH2]C(C)(C)N | 73.4
C-C: [CH2]SC + C[C](C)N | 74.8
C-C: CSC[C](C)N + [CH3] (methyl radical) | 80.5
C-N: CSC[C](C)C + [NH2] (amino radical) | 84.9
C-H: [CH2]SCC(C)(C)N + [H] (hydrogen atom) | 93.4
C-H: CS[CH]C(C)(C)N + [H] (hydrogen atom) | 93.6
C-H: [CH2]C(C)(N)CSC + [H] (hydrogen atom) | 102.0
N-H: CSCC(C)(C)[NH] + [H] (hydrogen atom) | 101.1

### ClC1CCSCS1

C-Cl: [Cl] (chlorine atom) + [CH]1CCSCS1 | 77.8
C-H: Cl[C]1CCSCS1 + [H] (hydrogen atom) | 92.7
C-H: ClC1[CH]CSCS1 + [H] (hydrogen atom) | 97.7
C-H: ClC1C[CH]SCS1 + [H] (hydrogen atom) | 95.1
C-H: ClC1CCS[CH]S1 + [H] (hydrogen atom) | 89.7

### O=[N+]([O-])CCCCS

C-C: [CH2][N+](=O)[O-] + [CH2]CCS | 91.0
C-C: [CH2]C[N+](=O)[O-] + [CH2]CS | 90.3
C-C: [CH2]CC[N+](=O)[O-] + [CH2]S | 84.0
C-S: [CH2]CCC[N+](=O)[O-] + [SH] (sulfanyl radical) | 75.0
C-H: O=[N+]([O-])[CH]CCCS + [H] (hydrogen atom) | 96.8
C-H: O=[N+]([O-])C[CH]CCS + [H] (hydrogen atom) | 99.6
C-H: O=[N+]([O-])CC[CH]CS + [H] (hydrogen atom) | 98.2
C-H: O=[N+]([O-])CCC[CH]S + [H] (hydrogen atom) | 93.7
S-H: O=[N+]([O-])CCCC[S] + [H] (hydrogen atom) | 87.1
C-N: O=[N+][O-] + [CH2]CCCS | 62.5

### NC(=O)NC(=O)O

C-N: [NH2] (amino radical) + O=[C]NC(=O)O | 105.2
C-N: N[C]=O + [NH]C(=O)O | 105.1
C-N: [NH]C(N)=O + O=[C]O | 107.1
C-O: NC(=O)N[C]=O + [OH] (hydroxyl radical) | 110.7
N-H: [NH]C(=O)NC(=O)O + [H] (hydrogen atom) | 114.2
N-H: NC(=O)[N]C(=O)O + [H] (hydrogen atom) | 116.5
O-H: NC(=O)NC([O])=O + [H] (hydrogen atom) | 113.2